## Enthalpies of homolysis (calculated, isolated molecules, 298.15 K, ±2 kJ/mol)

### CC(=O)Nc1ccc(Br)nn1

| bond | radicals formed | enthalpy of homolysis (kJ/mol) |
| --- | --- | --- |
| C-C | [CH3] + O=[C]Nc1ccc(Br)nn1 | 376 |
| C-N | C[C]=O + [NH]c1ccc(Br)nn1 | 370 |
| C-N | CC([NH])=O + Brc1cc[c]nn1 | 471 |
| C-Br | CC(=O)Nc1cc[c]nn1 + [Br] | 328 |
| C-H | [CH2]C(=O)Nc1ccc(Br)nn1 + [H] | 410 |
| N-H | CC(=O)[N]c1ccc(Br)nn1 + [H] | 437 |
| C-H | CC(=O)Nc1[c]cc(Br)nn1 + [H] | 473 |
| C-H | CC(=O)Nc1c[c]c(Br)nn1 + [H] | 473 |

### CC(=O)Nc1ccc(C(C)=O)nn1

| bond | radicals formed | enthalpy of homolysis (kJ/mol) |
| --- | --- | --- |
| C-C | [CH3] + CC(=O)c1ccc(N[C]=O)nn1 | 375 |
| C-N | C[C]=O + CC(=O)c1ccc([NH])nn1 | 372 |
| C-N | CC([NH])=O + CC(=O)c1cc[c]nn1 | 473 |
| C-C | CC(=O)Nc1cc[c]nn1 + C[C]=O | 404 |
| C-C | CC(=O)Nc1ccc([C]=O)nn1 + [CH3] | 373 |
| C-H | [CH2]C(=O)Nc1ccc(C(C)=O)nn1 + [H] | 410 |
| N-H | CC(=O)[N]c1ccc(C(C)=O)nn1 + [H] | 439 |
| C-H | CC(=O)Nc1[c]cc(C(C)=O)nn1 + [H] | 472 |
| C-H | CC(=O)Nc1c[c]c(C(C)=O)nn1 + [H] | 478 |
| C-H | [CH2]C(=O)c1ccc(NC(C)=O)nn1 + [H] | 400 |

### CC(=O)Nc1ccc(C(N)=O)nn1

| bond | radicals formed | enthalpy of homolysis (kJ/mol) |
| --- | --- | --- |
| C-C | [CH3] + NC(=O)c1ccc(N[C]=O)nn1 | 375 |
| C-N | C[C]=O + [NH]c1ccc(C(N)=O)nn1 | 372 |
| C-N | CC([NH])=O + NC(=O)c1cc[c]nn1 | 472 |
| C-C | CC(=O)Nc1cc[c]nn1 + N[C]=O | 428 |
| C-N | CC(=O)Nc1ccc([C]=O)nn1 + [NH2] | 441 |
| C-H | [CH2]C(=O)Nc1ccc(C(N)=O)nn1 + [H] | 410 |
| N-H | CC(=O)[N]c1ccc(C(N)=O)nn1 + [H] | 438 |
| C-H | CC(=O)Nc1[c]cc(C(N)=O)nn1 + [H] | 474 |
| C-H | CC(=O)Nc1c[c]c(C(N)=O)nn1 + [H] | 480 |
| N-H | CC(=O)Nc1ccc(C([NH])=O)nn1 + [H] | 487 |

### CC(=O)Nc1ccc(C)nn1

| bond | radicals formed | enthalpy of homolysis (kJ/mol) |
| --- | --- | --- |
| C-C | [CH3] + Cc1ccc(N[C]=O)nn1 | 373 |
| C-N | C[C]=O + Cc1ccc([NH])nn1 | 368 |
| C-N | CC([NH])=O + Cc1cc[c]nn1 | 468 |
| C-C | CC(=O)Nc1cc[c]nn1 + [CH3] | 429 |
| C-H | [CH2]C(=O)Nc1ccc(C)nn1 + [H] | 410 |
| N-H | CC(=O)[N]c1ccc(C)nn1 + [H] | 442 |
| C-H | CC(=O)Nc1[c]cc(C)nn1 + [H] | 471 |
| C-H | CC(=O)Nc1c[c]c(C)nn1 + [H] | 466 |
| C-H | [CH2]c1ccc(NC(C)=O)nn1 + [H] | 382 |

### CC(=O)Nc1ccc(C2CC2)nn1

| bond | radicals formed | enthalpy of homolysis (kJ/mol) |
| --- | --- | --- |
| C-C | [CH3] + O=[C]Nc1ccc(C2CC2)nn1 | 373 |
| C-N | C[C]=O + [NH]c1ccc(C2CC2)nn1 | 364 |
| C-N | CC([NH])=O + [c]1ccc(C2CC2)nn1 | 469 |
| C-C | CC(=O)Nc1cc[c]nn1 + [CH]1CC1 | 472 |
| C-H | [CH2]C(=O)Nc1ccc(C2CC2)nn1 + [H] | 410 |
| N-H | CC(=O)[N]c1ccc(C2CC2)nn1 + [H] | 437 |
| C-H | CC(=O)Nc1[c]cc(C2CC2)nn1 + [H] | 472 |
| C-H | CC(=O)Nc1c[c]c(C2CC2)nn1 + [H] | 467 |
| C-H | CC(=O)Nc1ccc([C]2CC2)nn1 + [H] | 423 |
| C-H | CC(=O)Nc1ccc(C2[CH]C2)nn1 + [H] | 456 |

### CC(=O)Nc1ccc(C=O)nn1

| bond | radicals formed | enthalpy of homolysis (kJ/mol) |
| --- | --- | --- |
| C-C | [CH3] + O=[C]Nc1ccc(C=O)nn1 | 376 |
| C-N | C[C]=O + [NH]c1ccc(C=O)nn1 | 373 |
| C-N | CC([NH])=O + O=Cc1cc[c]nn1 | 474 |
| C-C | CC(=O)Nc1cc[c]nn1 + [CH]=O | 403 |
| C-H | [CH2]C(=O)Nc1ccc(C=O)nn1 + [H] | 410 |
| N-H | CC(=O)[N]c1ccc(C=O)nn1 + [H] | 450 |
| C-H | CC(=O)Nc1[c]cc(C=O)nn1 + [H] | 473 |
| C-H | CC(=O)Nc1c[c]c(C=O)nn1 + [H] | 477 |
| C-H | CC(=O)Nc1ccc([C]=O)nn1 + [H] | 392 |

### CC(=O)Nc1ccc(Cl)nn1

| bond | radicals formed | enthalpy of homolysis (kJ/mol) |
| --- | --- | --- |
| C-C | [CH3] + O=[C]Nc1ccc(Cl)nn1 | 376 |
| C-N | C[C]=O + [NH]c1ccc(Cl)nn1 | 370 |
| C-N | CC([NH])=O + Clc1cc[c]nn1 | 472 |
| C-Cl | CC(=O)Nc1cc[c]nn1 + [Cl] | 391 |
| C-H | [CH2]C(=O)Nc1ccc(Cl)nn1 + [H] | 410 |
| N-H | CC(=O)[N]c1ccc(Cl)nn1 + [H] | 445 |
| C-H | CC(=O)Nc1[c]cc(Cl)nn1 + [H] | 473 |
| C-H | CC(=O)Nc1c[c]c(Cl)nn1 + [H] | 474 |

### CC(=O)Nc1ccc(NC(C)=O)nn1

| bond | radicals formed | enthalpy of homolysis (kJ/mol) |
| --- | --- | --- |
| C-C | [CH3] + CC(=O)Nc1ccc(N[C]=O)nn1 | 373 |
| C-N | C[C]=O + CC(=O)Nc1ccc([NH])nn1 | 361 |
| C-N | CC([NH])=O + CC(=O)Nc1cc[c]nn1 | 469 |
| C-H | [CH2]C(=O)Nc1ccc(NC(C)=O)nn1 + [H] | 410 |
| N-H | CC(=O)[N]c1ccc(NC(C)=O)nn1 + [H] | 425 |
| C-H | CC(=O)Nc1[c]cc(NC(C)=O)nn1 + [H] | 474 |